Calculated isomers of C7H8O3 (isolated molecules, 298.15 K, ±0.2 kcal/mol):

{"isomer": "O=C[C@H]1CC[C@H](C=O)C1=O", "delta_h_relative_to_the_lowest_isomer_listed_kcal_per_mol": 0.0}
{"isomer": "O=C[C@H]1CC[C@@H](C=O)C1=O", "delta_h_relative_to_the_lowest_isomer_listed_kcal_per_mol": 0.6}